## Conformers of C[C@H]1CCN(C[C@H](N)C[C@H]2CCC[C@@]2(C)N(C)C)C1, computed (isolated molecules, atoms numbered as in the SMILES, hydrogens last, machine-learned potential, ±0.004 eV)

{"conformer": "1", "shape": "C4-N5-C6-C7 -73°; N5-C6-C7-N8 -61°; C6-C7-N8-H31 163°; C6-C7-C9-C10 177°; C7-C9-C10-C11 71°", "energy_above_the_lowest_ev": 0.000}
{"conformer": "2", "shape": "C4-N5-C6-C7 -174°; N5-C6-C7-N8 -178°; C6-C7-N8-H31 176°; C6-C7-C9-C10 -173°; C7-C9-C10-C11 75°", "energy_above_the_lowest_ev": 0.076}
{"conformer": "3", "shape": "C4-N5-C6-C7 -70°; N5-C6-C7-N8 -53°; C6-C7-N8-H31 34°; C6-C7-C9-C10 -62°; C7-C9-C10-C11 97°", "energy_above_the_lowest_ev": 0.097}
{"conformer": "4", "shape": "C4-N5-C6-C7 -171°; N5-C6-C7-N8 -79°; C6-C7-N8-H31 -68°; C6-C7-C9-C10 -178°; C7-C9-C10-C11 73°", "energy_above_the_lowest_ev": 0.155}
{"conformer": "5", "shape": "C4-N5-C6-C7 171°; N5-C6-C7-N8 -60°; C6-C7-N8-H31 -173°; C6-C7-C9-C10 -143°; C7-C9-C10-C11 174°; hydrogen bond N8-H···N16 2.22 Å", "energy_above_the_lowest_ev": 0.182}